Computed isomers (isolated molecules, 298.15 K)

C6H14Si (±0.7 kJ/mol):

{"isomer": "CC(C)[C@H]1C[C@H]1[SiH3]", "enthalpy_above_the_lowest_of_these_kj_per_mol": 4.4}
{"isomer": "CC(C)[C@H]1C[C@@H]1[SiH3]", "enthalpy_above_the_lowest_of_these_kj_per_mol": 0.0}

C5H10ClNO2 (±0.8 kJ/mol):

{"isomer": "N[C@]1([C@H](O)Cl)CCOC1", "enthalpy_above_the_lowest_of_these_kj_per_mol": 0.1}
{"isomer": "N[C@]1([C@@H](O)Cl)CCOC1", "enthalpy_above_the_lowest_of_these_kj_per_mol": 0.0}

C9H7ClN2O4 (±1.1 kJ/mol):

{"isomer": "O=C(CCl)O/N=C\\c1ccc([N+](=O)[O-])cc1", "enthalpy_above_the_lowest_of_these_kj_per_mol": 9.5}
{"isomer": "O=C(CCl)O/N=C/c1ccc([N+](=O)[O-])cc1", "enthalpy_above_the_lowest_of_these_kj_per_mol": 0.0}

C2H4BrNO3 (±1.4 kJ/mol):

{"isomer": "O=[N+]([O-])OCCBr", "enthalpy_above_the_lowest_of_these_kj_per_mol": 333.3}
{"isomer": "O=[N+]([O-])COCBr", "enthalpy_above_the_lowest_of_these_kj_per_mol": 261.8}
{"isomer": "O=[N+]([O-])[C@H](Br)CO", "enthalpy_above_the_lowest_of_these_kj_per_mol": 246.8}
{"isomer": "O=[N+]([O-])C[C@H](O)Br", "enthalpy_above_the_lowest_of_these_kj_per_mol": 214.5}
{"isomer": "O=C(O)[C@H](O)NBr", "enthalpy_above_the_lowest_of_these_kj_per_mol": 0.0}

C20H28O (±1.3 kJ/mol):

{"isomer": "c1ccc(CO[C@H]2CCC[C@]34CCC[C@@H]3CC[C@H]4C2)cc1", "enthalpy_above_the_lowest_of_these_kj_per_mol": 80.7}
{"isomer": "c1ccc(CO[C@H]2CCC[C@]34CCC[C@@H]3CC[C@@H]4C2)cc1", "enthalpy_above_the_lowest_of_these_kj_per_mol": 41.8}
{"isomer": "c1ccc(CO[C@H]2CCC[C@]34CCC[C@H]3CC[C@H]4C2)cc1", "enthalpy_above_the_lowest_of_these_kj_per_mol": 0.0}
{"isomer": "c1ccc(CO[C@H]2CCC[C@]34CCC[C@H]3CC[C@@H]4C2)cc1", "enthalpy_above_the_lowest_of_these_kj_per_mol": 0.0}

C8H15NOSi (±2 kJ/mol):

{"isomer": "C#CC/C(C[Si](C)(C)C)=N/O", "enthalpy_above_the_lowest_of_these_kj_per_mol": 295.7}
{"isomer": "C=C[C@H](CC(C)=O)N/C=C/[SiH3]", "enthalpy_above_the_lowest_of_these_kj_per_mol": 239.6}
{"isomer": "C[Si](C)(C)CO/C=C/CC#N", "enthalpy_above_the_lowest_of_these_kj_per_mol": 130.0}
{"isomer": "C=CCC(=O)/N=C\\[Si](C)(C)C", "enthalpy_above_the_lowest_of_these_kj_per_mol": 115.3}
{"isomer": "C[Si](C)(C)[C@H](O)/C=C/CC#N", "enthalpy_above_the_lowest_of_these_kj_per_mol": 97.1}
{"isomer": "C[Si](C)(C)/C=C/[C@H](O)CC#N", "enthalpy_above_the_lowest_of_these_kj_per_mol": 80.7}
{"isomer": "C[Si](C)(C)C/C(O)=C/CC#N", "enthalpy_above_the_lowest_of_these_kj_per_mol": 57.5}
{"isomer": "C[Si](C)(C)/C=C(\\O)CCC#N", "enthalpy_above_the_lowest_of_these_kj_per_mol": 51.6}
{"isomer": "C[Si](C)(C)C[C@H](C=O)CC#N", "enthalpy_above_the_lowest_of_these_kj_per_mol": 44.7}
{"isomer": "CC(=O)/C=C/C=N/[Si](C)(C)C", "enthalpy_above_the_lowest_of_these_kj_per_mol": 36.5}
{"isomer": "CC(=O)[C@H](C#N)C[Si](C)(C)C", "enthalpy_above_the_lowest_of_these_kj_per_mol": 21.2}
{"isomer": "C[Si](C)(C)CC(=O)CCC#N", "enthalpy_above_the_lowest_of_these_kj_per_mol": 0.0}